## Calculated acidities of O=C(O)c1nc(C2CC2)c[nH]1 (gas phase, 298.15 K, ±2 kJ/mol)

ion formed: atom | deprotonation enthalpy (kJ/mol)
O=C(O)c1nc(C2CC2)c[n-]1: N | 1400
O=C([O-])c1nc(C2CC2)c[nH]1: O | 1414